# Calculated isomers of C9H15N7O2 (gas phase, 298.15 K, from a machine-learned potential, ±1.2 kJ/mol)

| isomer | relative enthalpy (kJ/mol) |
| --- | --- |
| CCN(O)[C@@H]1CCc2nnc(N(N)/C=N/O)nc21 | 0 |
| CCN(O)[C@@H]1CCc2nnc(N(N)/C=N\O)nc21 | 8 |